A distorted molecule, calculated positions (Å) and forces (kJ/mol/Å, ±0.9). Atoms in the order of the SMILES, hydrogens last

C[S@](=O)[C@](O)(C#N)CN

Energy above the relaxed shape: 677.5 kJ/mol

atom x y z Fx Fy Fz
C1 -2.256 0.865 -0.512 644.6 977.4 -980.8
S2 -0.667 1.285 0.355 132.5 -43.3 -379.7
O3 0.237 1.896 -0.760 -150.1 -47.5 211.0
C4 -0.044 -0.656 0.263 -89.0 111.6 -237.0
O5 -0.307 -1.206 -1.088 135.2 97.7 317.2
C6 -0.765 -1.139 1.331 -957.0 -659.2 918.9
N7 -1.697 -1.735 2.298 765.6 502.9 -782.6
C8 1.389 -0.572 0.667 -59.4 1034.1 -341.2
N9 2.163 -0.190 -0.638 83.3 -89.5 175.7
H10 -2.689 0.379 0.106 -615.8 -605.0 685.0
H11 -1.945 0.478 -1.593 -73.3 25.9 264.6
H12 -2.682 2.067 -0.790 78.2 -359.1 117.8
H13 0.648 -1.156 -1.330 -16.2 -2.6 -92.5
H14 1.710 -1.405 0.994 250.3 -546.4 265.7
H15 1.440 0.483 1.420 12.9 -345.4 -138.5
H16 3.177 -0.524 -0.398 -229.8 166.2 -110.9
H17 1.957 0.834 -0.939 88.2 -217.7 107.4

Bond to hydrogen, length, relaxed length, force on H away from its neighbour:
C1–H10 0.898 1.090 1096.3
C1–H11 1.190 1.087 -268.0
C1–H12 1.305 1.086 -381.3
O5–H13 0.986 0.980 6.9
C8–H14 0.951 1.088 654.6
C8–H15 1.297 1.093 -360.8
N9–H16 1.094 1.007 -288.0
N9–H17 1.087 1.012 -251.5